## Geometry and vibrations, calculated (isolated molecules, Å, at the energy minimum)

### CC(C)(C)N(C(=O)Nc1c[nH]nn1)[C@H]1CC[C@@H](/C=N\O)CCN1, C14H25N7O2

Harmonic vibrations (cm^-1): 18, 28, 31, 37, 50, 57, 75, 105, 129, 144, 155, 194, 204, 231, 234, 248, 259, 270, 279, 296, 314, 329, 336, 349, 361, 382, 410, 415, 429, 441, 448, 506, 531, 571, 572, 576, 614, 671, 681, 699, 720, 732, 741, 785, 789, 812, 827, 836, 866, 872, 898, 908, 920, 936, 945, 947, 964, 966, 984, 1004, 1019, 1033, 1050, 1057, 1062, 1073, 1102, 1112, 1128, 1137, 1161, 1184, 1190, 1224, 1249, 1254, 1259, 1265, 1272, 1276, 1287, 1301, 1308, 1329, 1340, 1347, 1350, 1356, 1365, 1391, 1397, 1399, 1403, 1405, 1413, 1426, 1444, 1477, 1480, 1490, 1494, 1497, 1497, 1503, 1505, 1510, 1521, 1522, 1537, 1598, 1640, 1707, 1730, 2984, 3029, 3033, 3036, 3039, 3044, 3061, 3065, 3067, 3081, 3085, 3098, 3099, 3109, 3113, 3119, 3123, 3141, 3163, 3179, 3327, 3444, 3512, 3675, 3848
Zero-point energy: 258.3 kcal/mol
Entropy at 298.15 K (vibrations below 60 cm^-1 counted as 60): 657.3 J/(mol K)
Rotational constants (GHz): 0.282, 0.214, 0.137

48
CC(C)(C)N(C(=O)Nc1c[nH]nn1)[C@H]1CC[C@@H](/C=N\O)CCN1 C14H25N7O2
H 3.6039 3.3029 3.9216
H 3.1662 0.5938 2.1353
C 2.1027 0.4185 2.3036
H 0.3251 1.4086 1.5610
C 1.8872 -1.0959 2.2742
H -2.3242 -1.1101 -3.3901
H 0.9716 0.5505 4.2385
N -0.7236 -0.8569 -1.1332
H 0.1128 -0.3540 -3.7113
C 0.4450 -1.5834 2.2891
C 1.2295 0.3819 -0.1044
C 0.4383 -1.3006 -3.2868
H 1.4095 -1.1583 -2.8090
H 2.2280 0.0529 -0.4032
O -1.7051 0.7842 -2.4458
H 2.3983 -1.5485 3.1265
H 1.8242 2.1127 1.0179
O 3.2971 2.5706 3.3836
N 2.2964 2.0113 4.1998
N -1.6831 1.0185 -0.1944
C 1.3234 1.1627 1.2028
C -0.5850 -1.8072 -2.2718
H -2.6199 3.0379 -2.2481
N -2.8387 4.3056 -0.5204
H -0.2908 -3.9103 -2.5385
C 0.2942 -0.8662 -0.0774
H -1.1743 -1.6229 1.0605
H -1.4280 0.5961 0.6932
H 2.3862 -1.4927 1.3877
H -3.1767 5.1751 -0.8904
N -0.3842 -1.0090 1.2187
H 0.9104 -1.7407 -0.2712
C 1.7627 0.9939 3.6443
C -2.5322 3.1660 -1.1888
C -0.1467 -3.1782 -1.7456
N -2.2094 2.9796 1.0093
H -0.7530 -3.4827 -0.8914
H 0.4739 -2.6771 2.2145
H -0.0293 -1.3404 3.2411
H 0.9046 -3.2174 -1.4659
H 0.8905 1.0581 -0.8890
C -1.9501 -2.0172 -2.9312
H 0.5623 -2.0270 -4.0909
C -1.3903 0.3465 -1.3497
C -2.1278 2.3269 -0.1792
N -2.6471 4.1914 0.7929
H -1.8529 -2.7852 -3.6981
H -2.6713 -2.3641 -2.1904

### CC(C)(C)N(C(=O)Nc1ncnn1CO)c1nnsn1, C9H14N8O2S

Harmonic vibrations (cm^-1): 27, 31, 48, 51, 67, 97, 123, 128, 130, 170, 200, 232, 249, 255, 290, 296, 303, 320, 325, 361, 410, 414, 432, 442, 486, 515, 529, 563, 593, 604, 622, 676, 710, 723, 758, 767, 801, 802, 842, 878, 886, 903, 945, 949, 961, 973, 983, 997, 1049, 1063, 1071, 1114, 1119, 1160, 1199, 1214, 1237, 1270, 1278, 1290, 1305, 1311, 1330, 1380, 1404, 1405, 1417, 1430, 1433, 1466, 1481, 1497, 1500, 1504, 1505, 1506, 1512, 1519, 1537, 1569, 1607, 1754, 3044, 3045, 3050, 3053, 3118, 3121, 3127, 3139, 3150, 3157, 3175, 3273, 3579, 3752
Zero-point energy: 164.5 kcal/mol
Entropy at 298.15 K (vibrations below 60 cm^-1 counted as 60): 588.9 J/(mol K)
Rotational constants (GHz): 0.467, 0.229, 0.179

34
CC(C)(C)N(C(=O)Nc1ncnn1CO)c1nnsn1 C9H14N8O2S
N 0.6925 -2.8861 -0.3141
C -3.6088 1.6593 2.7128
C 0.8380 -1.8387 0.5632
H -0.7262 -0.6503 1.9633
H 2.9302 -2.1496 -0.9594
C -3.2712 1.0327 -0.6956
H 4.0313 -0.8040 -1.2123
N -2.4349 0.9786 2.8239
N 0.6427 -4.0159 0.3062
H -2.7368 0.1292 -0.9958
N -1.0968 -0.1202 1.1888
H 3.4227 1.4486 -1.0875
O -0.3486 1.3027 -0.4326
H 1.8023 2.0013 -0.6554
H 1.2194 -1.2264 -2.5341
O -2.8182 2.1642 -1.3562
H -1.8640 2.1932 -1.2133
N 0.9119 -0.5290 0.0873
H 2.3956 0.0266 -2.9520
C 2.5463 1.2337 -0.4773
H 2.8450 1.2617 0.5705
C 3.1800 -1.1446 -0.6265
N -3.1421 1.1244 0.7485
H 3.4815 -1.1741 0.4211
S 0.7496 -3.7455 1.9392
C 1.5637 -0.2216 -2.2928
H -4.3305 0.9288 -0.9045
C -0.1839 0.3002 0.2359
N -4.0712 1.7866 1.4873
C -2.1774 0.6737 1.5703
H 0.7588 0.4868 -2.4694
N 0.8938 -2.1394 1.8468
H -4.1298 2.0708 3.5587
C 2.0351 -0.1578 -0.8450

### CC(C)(C)N(C(=O)Nc1ncon1)c1ncsn1, C9H12N6O2S

Harmonic vibrations (cm^-1): 29, 40, 46, 65, 79, 98, 111, 141, 203, 245, 250, 256, 278, 300, 320, 333, 348, 380, 403, 417, 442, 511, 519, 540, 600, 615, 667, 721, 747, 757, 782, 816, 832, 856, 860, 883, 900, 915, 928, 944, 948, 972, 972, 1023, 1043, 1063, 1089, 1104, 1172, 1238, 1242, 1253, 1273, 1288, 1308, 1337, 1369, 1400, 1401, 1429, 1450, 1480, 1497, 1503, 1509, 1516, 1520, 1530, 1538, 1598, 1639, 1785, 3043, 3043, 3048, 3113, 3120, 3124, 3148, 3150, 3175, 3233, 3275, 3574
Zero-point energy: 142.5 kcal/mol
Entropy at 298.15 K (vibrations below 60 cm^-1 counted as 60): 550.7 J/(mol K)
Rotational constants (GHz): 0.543, 0.285, 0.204

30
CC(C)(C)N(C(=O)Nc1ncon1)c1ncsn1 C9H12N6O2S
N 0.7810 -2.1635 -0.6471
O 3.7363 3.0179 -1.9543
H -2.6463 -1.2177 2.4685
H 1.9784 -0.5124 -0.8034
S 0.4336 -3.3562 -1.7222
N 2.5302 2.6459 -1.3115
N 1.7114 0.4595 -0.7688
C 2.6327 1.3422 -1.2740
H -2.8901 0.3159 -0.2773
C 0.5762 0.8261 -0.0674
C -0.2781 -1.3853 -0.5409
H -1.1329 -2.0184 2.0436
C -2.4898 0.8190 0.6012
H -0.0112 0.0658 2.9038
C 4.3875 1.8938 -2.2069
H -1.8679 -3.2458 -2.6117
C -0.8296 0.6554 2.4897
H -2.1094 1.7963 0.3161
H -3.2964 0.9538 1.3226
N -0.2577 -0.2464 0.2681
C -1.1517 -2.7777 -1.9546
O 0.3383 1.9700 0.2320
C -1.3850 -0.0193 1.2347
H 5.3425 1.9738 -2.6968
N -1.4009 -1.7001 -1.2629
C -1.9320 -1.3806 1.6635
H -2.4485 -1.8936 0.8572
H -0.4795 1.6615 2.2915
N 3.7846 0.8190 -1.8250
H -1.6256 0.7011 3.2322

### CC(C)(C)N(C(=O)O)S(=O)(=O)c1cc(S(N)(=O)=O)cc(N)n1, C10H16N4O6S2

Harmonic vibrations (cm^-1): 21, 24, 42, 56, 86, 99, 103, 122, 150, 180, 187, 201, 213, 219, 228, 239, 255, 271, 275, 279, 288, 298, 308, 330, 345, 375, 385, 386, 423, 431, 439, 447, 481, 494, 525, 540, 553, 576, 586, 602, 628, 635, 664, 733, 744, 765, 826, 837, 842, 875, 897, 909, 945, 949, 973, 974, 1003, 1014, 1045, 1066, 1070, 1085, 1098, 1125, 1186, 1198, 1224, 1229, 1270, 1275, 1290, 1292, 1379, 1402, 1405, 1422, 1427, 1435, 1446, 1481, 1481, 1495, 1498, 1503, 1510, 1517, 1537, 1589, 1608, 1643, 1669, 1848, 3041, 3043, 3047, 3113, 3120, 3126, 3147, 3165, 3166, 3212, 3235, 3379, 3544, 3612, 3662, 3743
Zero-point energy: 180.7 kcal/mol
Entropy at 298.15 K (vibrations below 60 cm^-1 counted as 60): 650.0 J/(mol K)
Rotational constants (GHz): 0.454, 0.155, 0.139

38
CC(C)(C)N(C(=O)O)S(=O)(=O)c1cc(S(N)(=O)=O)cc(N)n1 C10H16N4O6S2
C -1.3892 -1.3332 -1.0343
C 0.2590 1.1876 0.4973
C 2.7660 1.6654 -0.3960
H 3.3293 -0.1199 2.3247
O -2.3157 1.1778 0.2294
H -1.7027 -2.1036 -1.7372
N 1.4457 1.9870 -3.7537
H -1.5724 -3.5833 1.5455
H -0.1237 -3.0629 0.6666
S 1.9697 3.0281 -2.6080
O -1.3435 1.4028 2.5009
H -0.4904 2.2692 -1.1939
H 4.4700 0.4763 1.1911
O 3.3812 3.1718 -2.7476
C -1.0094 -1.3008 2.7139
O 0.1437 -0.8990 3.2255
H -0.3023 -1.2533 -1.0850
C 1.6885 2.1244 -1.1093
N 1.2805 0.7078 1.2201
N -1.2979 -0.8000 1.3915
H -3.8015 -0.8758 0.2367
C -3.3543 -1.8422 0.4583
H -1.4740 -3.7905 -0.2043
H 0.6184 -0.3119 2.5967
S -1.3371 0.8259 1.2011
H 0.6676 2.3583 -4.2783
C -1.8365 -1.7662 0.3622
O 1.0780 4.1378 -2.5993
C -1.2115 -3.1365 0.6254
C 0.3768 1.9043 -0.6668
H 2.1968 1.6342 -4.3275
H -1.8341 -0.3929 -1.3424
H 3.7728 1.8573 -0.7373
H -3.6468 -2.1523 1.4592
H -3.7271 -2.5733 -0.2599
N 3.5437 0.5065 1.5706
O -1.7352 -2.0732 3.2664
C 2.5176 0.9485 0.7977